Bonds broken and formed, calculated (gas phase, 298.15 K, bond dissociation enthalpies in kcal/mol, from a machine-learned potential, ±0.5 kcal/mol)

CN(C)CN(C)C(=O)CCc1ccccc1 + CCl → C + CN(C)CN(C)C(=O)CCc1ccccc1Cl; broken H-C in CN(C)CN(C)C(=O)CCc1ccccc1 112.3, C-Cl in CCl 83.6; formed H-C in C 104.7, C-Cl in CN(C)CN(C)C(=O)CCc1ccccc1Cl 97.6; ΔH 195.9 - 202.3 = -6.4 kcal/mol

CN(C)CN(C)C(=O)CCl + Cl → ClCCl + CN(C)CN(C)C=O; broken C-C in CN(C)CN(C)C(=O)CCl 80.7, Cl-H in Cl 103.0; formed C-Cl in ClCCl 78.8, C-H in CN(C)CN(C)C=O 94.2; ΔH 183.7 - 173.0 = 10.7 kcal/mol

CN(C)CN(C)C(=O)CF + O → OCF + CN(C)CN(C)C=O; broken C-C in CN(C)CN(C)C(=O)CF 83.0, O-H in O 118.6; formed C-O in OCF 103.1, C-H in CN(C)CN(C)C=O 94.2; ΔH 201.6 - 197.3 = 4.3 kcal/mol